Proton affinities of CSc1cc(Cc2ccccc2)on1 (calculated, isolated molecules, 298.15 K, machine-learned potential, ±0.6 kcal/mol)

| ion formed | atom | proton affinity (kcal/mol) |
| --- | --- | --- |
| CSc1cc(Cc2ccccc2)o[nH+]1 | N | 215.6 |
| C[SH+]c1cc(Cc2ccccc2)on1 | S | 193.0 |